## Isomers, calculated (gas phase, 298.15 K)

### C19H24O3 (±4 kJ/mol)

isomer	ΔH relative to the lowest isomer listed (kJ/mol)
O=C(Cc1cccc2c1CCO2)[C@]12CCCC[C@@H]1CCCO2	0
C#Cc1cccc(C(=O)O[C@H]2CCCCCC[C@H]2CCO)c1	133

### C10H10O (±2 kJ/mol)

isomer	ΔH relative to the lowest isomer listed (kJ/mol)
C1=C[C@H](c2ccccc2)CO1	0
Cc1ccc([C@H]2CC2=O)cc1	66
O=C1C[C@H]1Cc1ccccc1	74
C#CCOCc1ccccc1	144

### C8H13NO2 (±0.9 kJ/mol)

isomer	ΔH relative to the lowest isomer listed (kJ/mol)
C=C[C@H](CO)N/C=C\C(C)=O	0
C=C[C@H](CO)N/C=C/C(C)=O	16

### C6H12N2O3 (±2 kJ/mol)

isomer	ΔH relative to the lowest isomer listed (kJ/mol)
CC(=O)O[C@H](CN(C)C)N=O	0
O=[N+]([O-])[C@H]1CCCN1CCO	40

### C9H18O (±0.8 kJ/mol)

isomer	ΔH relative to the lowest isomer listed (kJ/mol)
CC[C@H]1CCCC[C@H]1OC	0
CC[C@H]1CCCC[C@@H]1OC	7

### C12H19N7O4S (±4 kJ/mol)

isomer	ΔH relative to the lowest isomer listed (kJ/mol)
NN[C@]1(C(=O)c2nnsn2)CNCN(C(=O)OC2CCOCC2)C1	0
NS(=O)(=O)/C(=N/O)[C@]12CCC[C@H]1C[C@H](NC(=O)n1ccnn1)CN2	12
NNCC(=O)NCc1cc(C(=O)O[C@H]2CNCSC2)nnc1NO	113
COc1nc(O[C@](C)(O[C@](C)(S)/C=N/O)[C@@H](C#N)/C=C/NN)n[nH]1	239